# Calculated bonds broken and formed (gas phase, 298.15 K, bond dissociation enthalpies in kcal/mol, ±0.5 kcal/mol)

NC1CC(C=O)CO1 + BrBr (bromine) → NC1CC(Br)CO1 + O=CBr; broken C-C in NC1CC(C=O)CO1 81.9, Br-Br in BrBr (bromine) 46.0; formed C-Br in NC1CC(Br)CO1 68.9, C-Br in O=CBr 67.7; ΔH 127.9 - 136.6 = -8.7 kcal/mol